# Computed acidities (gas phase, 298.15 K, machine-learned potential, ±0.02 eV)

## COC(=O)CNS(=O)(=O)CS(C)(=O)=O

ion formed: atom | deprotonation enthalpy (eV)
COC(=O)C[N-]S(=O)(=O)CS(C)(=O)=O: N | 14.326
COC(=O)CNS(=O)(=O)[CH-]S(C)(=O)=O: C | 14.481
COC(=O)[CH-]NS(=O)(=O)CS(C)(=O)=O: C | 14.916
[CH2-]S(=O)(=O)CS(=O)(=O)NCC(=O)OC: C | 15.327

## COC(=O)CNS(=O)(=O)CSC

COC(=O)C[N-]S(=O)(=O)CSC: N | 14.748
COC(=O)[CH-]NS(=O)(=O)CSC: C | 15.133
COC(=O)CNS(=O)(=O)[CH-]SC: C | 15.262

## COC(=O)CNS(=O)(=O)Cc1ccccc1

COC(=O)C[N-]S(=O)(=O)Cc1ccccc1: N | 14.836
COC(=O)CNS(=O)(=O)[CH-]c1ccccc1: C | 15.226
COC(=O)[CH-]NS(=O)(=O)Cc1ccccc1: C | 15.234

## COC(=O)CS(=O)(=O)NCC(=O)O

COC(=O)CS(=O)(=O)NCC(=O)[O-]: O | 14.138
COC(=O)CS(=O)(=O)[N-]CC(=O)O: N | 14.180
COC(=O)[CH-]S(=O)(=O)NCC(=O)O: C | 14.331
COC(=O)CS(=O)(=O)N[CH-]C(=O)O: C | 15.047

## COC(=O)CS(=O)(=O)NCC(F)(F)F

COC(=O)CS(=O)(=O)[N-]CC(F)(F)F: N | 14.462
COC(=O)[CH-]S(=O)(=O)NCC(F)(F)F: C | 14.476

## COC(=O)CS(=O)(=O)NCC1CC1

COC(=O)[CH-]S(=O)(=O)NCC1CC1: C | 14.745
COC(=O)CS(=O)(=O)[N-]CC1CC1: N | 14.873

## COC(=O)CS(=O)(=O)NCCN

COC(=O)[CH-]S(=O)(=O)NCCN: C | 14.759
COC(=O)CS(=O)(=O)[N-]CCN: N | 14.779

## COC(=O)CS(=O)(=O)NCCO

COC(=O)[CH-]S(=O)(=O)NCCO: C | 14.525
COC(=O)CS(=O)(=O)[N-]CCO: N | 14.601

## COC(=O)CS(=O)(=O)NCCc1ccccc1

COC(=O)CS(=O)(=O)[N-]CCc1ccccc1: N | 14.756
COC(=O)[CH-]S(=O)(=O)NCCc1ccccc1: C | 14.795

## COC(=O)CS(=O)(=O)NCCl

COC(=O)[CH-]S(=O)(=O)NCCl: C | 14.684

## COC(=O)CS(=O)(=O)NCF

COC(=O)CS(=O)(=O)[N-]CF: N | 14.577
COC(=O)[CH-]S(=O)(=O)NCF: C | 14.780

## COC(=O)CS(=O)(=O)NCNC(C)=O

COC(=O)[CH-]S(=O)(=O)NCNC(C)=O: C | 14.533
COC(=O)CS(=O)(=O)[N-]CNC(C)=O: N | 14.595
COC(=O)CS(=O)(=O)NC[N-]C(C)=O: N | 14.837
[CH2-]C(=O)NCNS(=O)(=O)CC(=O)OC: C | 15.582